Calculated reaction energies (gas phase, 298.15 K, ±3 kJ/mol)

reaction,reaction enthalpy (kJ/mol),ΔG (kJ/mol)
C=CC(N)C(=O)NCc1ccccc1 + bromine (BrBr) ⇌ NC(C(=O)NCc1ccccc1)C(Br)CBr,-124.9,-72.6
C=CC(N)C(=O)NCc1ccccc1 + hydrogen chloride (Cl) ⇌ CC(Cl)C(N)C(=O)NCc1ccccc1,-80.9,-34.5